# Bonds broken and formed (computed, gas phase, 298.15 K, bond dissociation enthalpies in kcal/mol, ±0.5 kcal/mol)

CC(=O)CC(O)S(C)=O + water (O) -> CS(=O)C(O)CC(=O)O + methane (C): ΔH -10.3 kcal/mol
  broken: C-C in CC(=O)CC(O)S(C)=O 86.1, O-H in water (O) 118.6
  formed: C-O in CS(=O)C(O)CC(=O)O 110.3, C-H in methane (C) 104.7

CC(=O)CC(O)[N+](=O)[O-] + hydrogen ([H][H]) -> O=[NH+][O-] + CC(=O)CCO: ΔH -2.0 kcal/mol
  broken: N-C in CC(=O)CC(O)[N+](=O)[O-] 58.9, H-H in hydrogen ([H][H]) 104.1
  formed: N-H in O=[NH+][O-] 70.4, C-H in CC(=O)CCO 94.6

CCC(O)CC(C)=O + chloromethane (CCl) -> propane (CCC) + CC(=O)CC(O)Cl: ΔH -2.6 kcal/mol
  broken: C-C in CCC(O)CC(C)=O 86.0, C-Cl in chloromethane (CCl) 83.6
  formed: C-C in propane (CCC) 89.0, C-Cl in CC(=O)CC(O)Cl 83.2

COCC(=O)CC(N)O + chloromethane (CCl) -> dimethyl ether (COC) + NC(O)CC(=O)CCl: ΔH 3.0 kcal/mol
  broken: O-C in COCC(=O)CC(N)O 78.1, C-Cl in chloromethane (CCl) 83.6
  formed: O-C in dimethyl ether (COC) 83.5, C-Cl in NC(O)CC(=O)CCl 75.2

COCC(O)CC(C)=O + chlorine (ClCl) -> CC(=O)CC(O)Cl + COCCl: ΔH -25.2 kcal/mol
  broken: C-C in COCC(O)CC(C)=O 83.6, Cl-Cl in chlorine (ClCl) 57.8
  formed: C-Cl in CC(=O)CC(O)Cl 83.2, C-Cl in COCCl 83.4

CSCC(=O)CCO + ammonia (N) -> NC(=O)CCO + dimethyl sulfide (CSC): ΔH -8.8 kcal/mol
  broken: C-C in CSCC(=O)CCO 77.8, N-H in ammonia (N) 107.2
  formed: C-N in NC(=O)CCO 100.3, C-H in dimethyl sulfide (CSC) 93.5